Reaction enthalpies from bond strengths (calculated, isolated molecules, 298.15 K, bond dissociation enthalpies in kJ/mol, ±2 kJ/mol)

Cc1csc(C(C)C)n1 + Cl -> CC(C)c1nc(Cl)cs1 + C; broken C-C in Cc1csc(C(C)C)n1 446.0, Cl-H in Cl 431.1; formed C-Cl in CC(C)c1nc(Cl)cs1 405.9, C-H in C 438.0; ΔH 877.1 - 843.9 = 33.2 kJ/mol

Nc1cccc([N+](=O)[O-])n1 + O -> O=[N+]([O-])c1cccc(O)n1 + N; broken C-N in Nc1cccc([N+](=O)[O-])n1 450.2, O-H in O 496.4; formed C-O in O=[N+]([O-])c1cccc(O)n1 487.2, N-H in N 448.6; ΔH 946.6 - 935.8 = 10.8 kJ/mol

CC(C)(C)c1nc2ccc(S)cc2[nH]1 + C -> CS + CC(C)(C)c1nc2ccccc2[nH]1; broken S-C in CC(C)(C)c1nc2ccc(S)cc2[nH]1 367.0, C-H in C 438.0; formed S-C in CS 311.1, C-H in CC(C)(C)c1nc2ccccc2[nH]1 472.9; ΔH 805.0 - 784.0 = 21.0 kJ/mol

CC#Cc1ccc(Cl)cc1 + OO -> CO + OC#Cc1ccc(Cl)cc1; broken C-C in CC#Cc1ccc(Cl)cc1 517.4, O-O in OO 209.5; formed C-O in CO 384.1, C-O in OC#Cc1ccc(Cl)cc1 497.8; ΔH 726.9 - 881.9 = -155.0 kJ/mol